**Geometry and vibrations (computed, gas phase, Å, at the energy minimum)**

**O=C(Oc1ccccc1)[C@H]1CC[C@H]2CCS[C@@H]21, C14H16O2S**

33
C14H16O2S
O 0.487 -1.769 -1.068
C -0.279 -0.927 -0.691
O -0.685 0.131 -1.442
C -0.100 0.322 -2.692
C 0.536 1.535 -2.900
C 1.073 1.808 -4.153
C 0.973 0.871 -5.175
C 0.332 -0.343 -4.943
C -0.212 -0.626 -3.697
C -0.873 -0.813 0.686
C -0.858 -2.137 1.499
C -0.303 -1.788 2.908
C -0.447 -0.274 2.959
C 0.340 0.644 3.869
C 0.097 2.058 3.310
S -0.180 1.911 1.489
C -0.024 0.115 1.556
H 0.598 2.243 -2.086
H 1.568 2.752 -4.327
H 1.392 1.084 -6.148
H 0.256 -1.074 -5.735
H -0.707 -1.566 -3.503
H -1.875 -0.395 0.601
H -0.240 -2.877 0.995
H -1.868 -2.537 1.565
H -0.841 -2.303 3.701
H 0.750 -2.064 2.983
H -1.511 -0.025 3.052
H 1.402 0.393 3.812
H 0.034 0.590 4.913
H 0.936 2.724 3.491
H -0.797 2.499 3.745
H 1.027 -0.161 1.423

Vibrational wavenumbers, cm⁻¹: 17, 25, 42, 46, 94, 108, 131, 196, 228, 243, 272, 323, 376, 417, 421, 445, 464, 504, 523, 572, 619, 624, 686, 692, 702, 750, 763, 802, 836, 840, 843, 873, 912, 918, 934, 961, 973, 982, 984, 1002, 1020, 1034, 1045, 1059, 1082, 1095, 1103, 1126, 1157, 1170, 1172, 1176, 1186, 1198, 1231, 1240, 1250, 1282, 1291, 1302, 1323, 1327, 1329, 1341, 1349, 1359, 1401, 1412, 1491, 1491, 1495, 1507, 1513, 1529, 1644, 1648, 1811, 3000, 3019, 3045, 3052, 3072, 3073, 3086, 3100, 3108, 3130, 3132, 3186, 3195, 3204, 3212, 3222
Zero-point energy: 171.8 kcal/mol
Entropy at 298.15 K (vibrations below 60 cm^-1 counted as 60): 517.0 J/(mol K)
Rotational constants (GHz): 0.940, 0.236, 0.197

**O=C(Oc1ccccc1)[C@H]1CC[C@H]2CNCCC[C@]23CCOC[C@H]13, C20H27NO3**

51
C20H27NO3
O -2.482 -0.593 0.208
C -1.902 0.446 0.359
O -2.516 1.617 0.683
C -3.899 1.612 0.846
C -4.624 2.495 0.063
C -6.001 2.582 0.239
C -6.636 1.787 1.187
C -5.890 0.906 1.964
C -4.512 0.813 1.801
C -0.409 0.652 0.276
C 0.166 0.536 1.690
C 1.671 0.724 1.634
C 2.337 -0.338 0.756
C 2.304 -1.713 1.463
N 3.514 -2.512 1.341
C 3.770 -3.050 0.015
C 3.679 -2.084 -1.168
C 2.252 -1.608 -1.450
C 1.769 -0.354 -0.683
C 2.265 0.904 -1.424
C 1.555 1.143 -2.748
O 0.148 1.148 -2.591
C -0.303 -0.103 -2.099
C 0.217 -0.362 -0.685
H -4.107 3.103 -0.665
H -6.575 3.270 -0.365
H -7.706 1.854 1.321
H -6.379 0.288 2.703
H -3.925 0.130 2.395
H -0.238 1.666 -0.088
H -0.080 -0.448 2.100
H -0.294 1.284 2.337
H 1.888 1.726 1.260
H 2.098 0.669 2.638
H 3.396 -0.067 0.675
H 2.135 -1.550 2.530
H 1.466 -2.319 1.110
H 4.305 -1.954 1.637
H 4.759 -3.508 0.039
H 3.053 -3.859 -0.158
H 4.358 -1.239 -1.021
H 4.044 -2.618 -2.049
H 1.572 -2.440 -1.240
H 2.155 -1.420 -2.519
H 2.120 1.787 -0.802
H 3.341 0.814 -1.603
H 1.833 0.385 -3.490
H 1.822 2.117 -3.153
H 0.006 -0.903 -2.781
H -1.390 -0.062 -2.107
H -0.128 -1.354 -0.379

Vibrational wavenumbers, cm⁻¹: 18, 25, 41, 55, 86, 92, 127, 145, 165, 190, 199, 226, 258, 271, 280, 284, 306, 340, 370, 376, 398, 408, 418, 433, 438, 461, 480, 511, 519, 532, 554, 590, 607, 622, 698, 699, 706, 742, 749, 754, 798, 820, 833, 842, 854, 855, 866, 889, 899, 924, 932, 944, 952, 970, 982, 986, 1002, 1008, 1011, 1019, 1022, 1032, 1044, 1061, 1075, 1081, 1095, 1102, 1115, 1134, 1144, 1155, 1162, 1170, 1172, 1178, 1186, 1195, 1211, 1235, 1247, 1252, 1259, 1276, 1283, 1289, 1300, 1322, 1325, 1329, 1334, 1344, 1349, 1355, 1373, 1374, 1380, 1381, 1387, 1390, 1397, 1398, 1407, 1419, 1423, 1481, 1483, 1487, 1490, 1490, 1500, 1505, 1507, 1513, 1518, 1523, 1529, 1643, 1648, 1803, 2994, 3002, 3010, 3014, 3019, 3022, 3025, 3028, 3028, 3037, 3039, 3064, 3068, 3072, 3075, 3080, 3084, 3091, 3092, 3104, 3114, 3185, 3193, 3205, 3212, 3217, 3513
Zero-point energy: 280.8 kcal/mol
Entropy at 298.15 K (vibrations below 60 cm^-1 counted as 60): 606.4 J/(mol K)
Rotational constants (GHz): 0.552, 0.121, 0.110

**O=C(Oc1ccccc1)[C@H]1CC[C@H]2CNCCC[C@]23CCOC[C@@H]13, C20H27NO3**

51
C20H27NO3
O -1.536 -1.073 1.227
C -0.523 -0.695 1.747
O -0.486 -0.114 2.981
C -1.702 0.116 3.623
C -2.028 1.431 3.912
C -3.199 1.698 4.612
C -4.028 0.656 5.011
C -3.683 -0.658 4.711
C -2.513 -0.938 4.015
C 0.871 -0.763 1.158
C 1.030 -2.088 0.402
C 2.087 -2.077 -0.704
C 2.191 -0.789 -1.557
C 2.342 -1.147 -3.033
N 1.119 -1.667 -3.636
C 0.270 -0.614 -4.186
C -0.685 0.006 -3.154
C -0.306 -0.190 -1.686
C 1.102 0.258 -1.243
C 1.483 1.602 -1.886
C 0.659 2.752 -1.340
O 0.844 2.889 0.057
C 0.420 1.727 0.739
C 1.188 0.488 0.287
H -1.368 2.224 3.591
H -3.460 2.721 4.845
H -4.939 0.866 5.553
H -4.326 -1.470 5.017
H -2.236 -1.952 3.770
H 1.554 -0.731 2.006
H 1.272 -2.874 1.119
H 0.063 -2.352 -0.016
H 1.870 -2.917 -1.365
H 3.069 -2.270 -0.267
H 3.131 -0.296 -1.285
H 2.713 -0.275 -3.590
H 3.113 -1.917 -3.103
H 1.366 -2.303 -4.380
H 0.890 0.174 -4.637
H -0.318 -1.046 -4.995
H -1.673 -0.442 -3.273
H -0.807 1.067 -3.383
H -0.429 -1.244 -1.462
H -1.060 0.325 -1.088
H 1.376 1.562 -2.971
H 2.536 1.813 -1.675
H -0.407 2.608 -1.558
H 0.970 3.698 -1.780
H -0.661 1.592 0.601
H 0.601 1.912 1.797
H 2.242 0.719 0.474

Vibrational wavenumbers, cm⁻¹: 16, 23, 33, 64, 81, 106, 130, 140, 156, 181, 196, 201, 225, 255, 268, 281, 310, 341, 359, 371, 401, 416, 417, 423, 437, 458, 479, 507, 531, 558, 576, 595, 622, 631, 651, 692, 700, 719, 762, 779, 785, 800, 824, 832, 839, 841, 870, 886, 903, 908, 930, 944, 947, 981, 987, 993, 1003, 1012, 1020, 1025, 1034, 1044, 1055, 1069, 1074, 1083, 1095, 1125, 1132, 1144, 1151, 1160, 1167, 1172, 1183, 1184, 1206, 1221, 1230, 1236, 1243, 1264, 1268, 1269, 1292, 1302, 1317, 1323, 1335, 1339, 1341, 1348, 1352, 1357, 1367, 1373, 1380, 1391, 1393, 1397, 1401, 1412, 1424, 1430, 1433, 1476, 1480, 1487, 1490, 1494, 1498, 1504, 1507, 1517, 1520, 1525, 1529, 1644, 1648, 1807, 2950, 2957, 2980, 2991, 2994, 3014, 3030, 3033, 3036, 3052, 3057, 3066, 3068, 3073, 3078, 3084, 3095, 3103, 3106, 3122, 3158, 3186, 3195, 3204, 3212, 3219, 3556
Zero-point energy: 281.2 kcal/mol
Entropy at 298.15 K (vibrations below 60 cm^-1 counted as 60): 608.1 J/(mol K)
Rotational constants (GHz): 0.503, 0.137, 0.127

**O=C(Oc1ccccc1)[C@H]1CC[C@H]2CNCCC[C@@]23CCOC[C@H]13, C20H27NO3**

51
C20H27NO3
O 2.327 2.024 0.587
C 1.629 1.518 -0.248
O 1.128 2.186 -1.325
C 1.402 3.548 -1.438
C 0.314 4.402 -1.516
C 0.534 5.761 -1.710
C 1.831 6.250 -1.818
C 2.911 5.375 -1.734
C 2.703 4.014 -1.546
C 1.128 0.095 -0.235
C 2.220 -0.870 0.263
C 1.630 -2.044 1.051
C 0.297 -2.489 0.456
C -0.078 -3.862 1.002
N -1.429 -4.284 0.653
C -1.825 -4.038 -0.731
C -2.521 -2.689 -0.872
C -1.667 -1.434 -0.678
C -0.787 -1.381 0.589
C -1.627 -1.473 1.881
C -2.138 -0.089 2.316
O -2.328 0.780 1.210
C -1.098 1.121 0.586
C -0.079 -0.010 0.705
H -0.685 3.998 -1.430
H -0.308 6.435 -1.775
H 2.001 7.306 -1.967
H 3.920 5.752 -1.816
H 3.532 3.327 -1.475
H 0.812 -0.149 -1.249
H 2.917 -0.313 0.888
H 2.780 -1.248 -0.594
H 2.335 -2.878 1.044
H 1.488 -1.773 2.100
H 0.472 -2.609 -0.618
H 0.684 -4.563 0.629
H 0.003 -3.858 2.092
H -1.531 -5.265 0.869
H -2.539 -4.813 -1.011
H -0.983 -4.119 -1.432
H -2.964 -2.629 -1.870
H -3.351 -2.681 -0.164
H -2.347 -0.584 -0.690
H -1.007 -1.326 -1.545
H -2.452 -2.167 1.744
H -1.010 -1.878 2.689
H -3.108 -0.169 2.800
H -1.450 0.375 3.031
H -1.329 1.338 -0.457
H -0.693 2.034 1.040
H 0.338 0.047 1.715

Vibrational wavenumbers, cm⁻¹: 20, 24, 31, 65, 96, 117, 128, 132, 145, 193, 201, 221, 240, 246, 264, 282, 296, 304, 333, 360, 387, 416, 417, 423, 429, 445, 491, 502, 511, 542, 568, 577, 601, 622, 633, 689, 700, 732, 744, 768, 781, 814, 830, 841, 846, 849, 864, 894, 912, 926, 957, 961, 968, 976, 981, 986, 992, 1003, 1021, 1023, 1044, 1044, 1060, 1078, 1082, 1096, 1100, 1110, 1124, 1142, 1150, 1162, 1169, 1172, 1178, 1185, 1195, 1198, 1216, 1236, 1238, 1257, 1265, 1272, 1280, 1285, 1306, 1319, 1323, 1331, 1336, 1348, 1354, 1361, 1366, 1372, 1381, 1387, 1397, 1399, 1402, 1407, 1412, 1426, 1429, 1479, 1490, 1491, 1493, 1495, 1501, 1510, 1511, 1520, 1521, 1527, 1529, 1644, 1648, 1806, 2946, 2959, 2992, 2995, 3002, 3012, 3021, 3030, 3032, 3033, 3042, 3045, 3072, 3074, 3077, 3078, 3083, 3105, 3107, 3108, 3135, 3187, 3195, 3204, 3212, 3221, 3554
Zero-point energy: 280.8 kcal/mol
Entropy at 298.15 K (vibrations below 60 cm^-1 counted as 60): 608.7 J/(mol K)
Rotational constants (GHz): 0.556, 0.125, 0.117

**O=C(Oc1ccccc1)[C@H]1CCC[C@@H](Nc2ccccc2)C1, C19H21NO2**

43
C19H21NO2
O 0.909 -2.408 1.035
C 0.142 -1.593 1.467
O -0.599 -1.776 2.596
C -0.451 -2.993 3.260
C 0.121 -2.981 4.520
C 0.215 -4.175 5.229
C -0.256 -5.358 4.672
C -0.828 -5.348 3.403
C -0.930 -4.161 2.689
C -0.133 -0.233 0.879
C 0.423 0.865 1.795
C 0.181 2.241 1.185
C 0.772 2.329 -0.216
C 0.194 1.246 -1.126
N 0.778 1.299 -2.452
C 0.245 2.089 -3.462
C -0.665 3.120 -3.208
C -1.146 3.904 -4.254
C -0.740 3.682 -5.562
C 0.165 2.654 -5.817
C 0.652 1.869 -4.786
C 0.450 -0.129 -0.524
H 0.480 -2.050 4.933
H 0.658 -4.178 6.214
H -0.179 -6.284 5.223
H -1.196 -6.266 2.967
H -1.367 -4.137 1.701
H -1.220 -0.117 0.839
H 1.499 0.706 1.919
H -0.036 0.789 2.780
H -0.896 2.431 1.143
H 0.611 3.011 1.826
H 1.855 2.185 -0.175
H 0.600 3.315 -0.650
H -0.893 1.390 -1.197
H 1.149 0.422 -2.779
H -0.999 3.322 -2.202
H -1.848 4.697 -4.034
H -1.118 4.295 -6.367
H 0.494 2.460 -6.829
H 1.358 1.076 -4.995
H 0.023 -0.903 -1.163
H 1.528 -0.307 -0.477

Vibrational wavenumbers, cm⁻¹: 10, 20, 36, 40, 44, 68, 81, 134, 157, 173, 179, 235, 260, 277, 290, 336, 349, 385, 417, 417, 421, 449, 464, 480, 506, 519, 577, 587, 623, 626, 638, 687, 700, 704, 749, 760, 787, 806, 829, 836, 840, 850, 870, 886, 894, 913, 928, 949, 967, 974, 981, 990, 1002, 1008, 1013, 1022, 1044, 1049, 1065, 1089, 1094, 1105, 1122, 1137, 1152, 1171, 1172, 1177, 1183, 1195, 1202, 1231, 1236, 1270, 1286, 1297, 1313, 1322, 1332, 1345, 1347, 1350, 1363, 1374, 1380, 1383, 1402, 1420, 1467, 1490, 1491, 1494, 1496, 1512, 1528, 1530, 1546, 1636, 1645, 1648, 1657, 1810, 2966, 3019, 3025, 3032, 3036, 3040, 3084, 3084, 3092, 3100, 3165, 3181, 3187, 3191, 3195, 3204, 3206, 3211, 3212, 3216, 3605
Zero-point energy: 227.8 kcal/mol
Entropy at 298.15 K (vibrations below 60 cm^-1 counted as 60): 595.8 J/(mol K)
Rotational constants (GHz): 0.940, 0.092, 0.087

**O=C(Oc1ccccc1)[C@H]1CCCN1C(=O)c1nn[nH]n1, C13H13N5O3**

34
C13H13N5O3
O -0.391 0.663 1.127
C -0.437 -0.064 0.177
O -0.067 -1.366 0.170
C 0.548 -1.865 1.318
C 1.762 -1.345 1.739
C 2.382 -1.918 2.843
C 1.797 -2.995 3.502
C 0.581 -3.502 3.059
C -0.053 -2.934 1.958
C -0.992 0.297 -1.190
C -2.463 -0.131 -1.291
C -3.201 1.053 -0.669
C -2.428 2.259 -1.191
N -1.072 1.734 -1.377
C -0.090 2.595 -1.724
O -0.298 3.776 -1.940
C 1.299 2.054 -1.837
N 1.781 0.942 -1.230
N 3.048 0.865 -1.544
N 3.275 1.911 -2.316
N 2.235 2.687 -2.535
H 2.200 -0.513 1.209
H 3.328 -1.523 3.185
H 2.288 -3.438 4.356
H 0.124 -4.340 3.565
H -0.998 -3.312 1.594
H -0.372 -0.181 -1.944
H -2.647 -1.080 -0.792
H -2.725 -0.236 -2.343
H -3.127 1.008 0.417
H -4.252 1.087 -0.943
H -2.813 2.620 -2.146
H -2.406 3.098 -0.499
H 4.183 2.095 -2.709

Vibrational wavenumbers, cm⁻¹: 18, 28, 37, 45, 67, 90, 99, 128, 131, 177, 202, 231, 264, 265, 312, 340, 360, 409, 418, 441, 503, 563, 581, 602, 623, 632, 684, 689, 702, 741, 749, 768, 808, 826, 844, 866, 874, 891, 916, 932, 949, 956, 983, 1003, 1006, 1020, 1038, 1044, 1056, 1074, 1094, 1120, 1134, 1172, 1179, 1188, 1191, 1202, 1214, 1235, 1246, 1264, 1269, 1304, 1323, 1330, 1338, 1348, 1362, 1378, 1384, 1420, 1491, 1491, 1498, 1505, 1528, 1529, 1551, 1644, 1649, 1726, 1827, 3053, 3065, 3074, 3118, 3122, 3128, 3137, 3186, 3194, 3204, 3211, 3216, 3652
Zero-point energy: 165.1 kcal/mol
Entropy at 298.15 K (vibrations below 60 cm^-1 counted as 60): 567.7 J/(mol K)
Rotational constants (GHz): 0.488, 0.229, 0.169